Calculated conformers (gas phase, atoms numbered as in the SMILES, hydrogens last, ±0.4 kJ/mol):

**CSCN(C)C(=O)Cc1ccc(C#N)cc1**

conformer: shape | energy above the lowest (kJ/mol)
1: C1-S2-C3-N4 -65°; S2-C3-N4-C5 -71°; C3-N4-C6-O7 -2°; N4-C6-C8-C9 86°; C6-C8-C9-C10 48° | 0.00
2: C1-S2-C3-N4 -66°; S2-C3-N4-C5 -64°; C3-N4-C6-O7 3°; N4-C6-C8-C9 81°; C6-C8-C9-C10 56° | 1.01
3: C1-S2-C3-N4 68°; S2-C3-N4-C5 75°; C3-N4-C6-O7 2°; N4-C6-C8-C9 76°; C6-C8-C9-C10 51° | 2.87
4: C1-S2-C3-N4 65°; S2-C3-N4-C5 70°; C3-N4-C6-O7 -175°; N4-C6-C8-C9 -80°; C6-C8-C9-C10 137° | 5.91
5: C1-S2-C3-N4 69°; S2-C3-N4-C5 74°; C3-N4-C6-O7 2°; N4-C6-C8-C9 176°; C6-C8-C9-C10 90° | 7.43

**O=C(O)[C@@H]1O[C@@H]2COCN(C#Cc3nncs3)C[C@H]21**

1: O1-C2-O3-H20 -179°; O1-C2-C4-O5 -179°; hydrogen bond O3-H···O5 1.98 Å | 0.00
2: O1-C2-O3-H20 -179°; O1-C2-C4-O5 -180°; hydrogen bond O3-H···O5 1.98 Å | 1.34
3: O1-C2-O3-H20 -1°; O1-C2-C4-O5 127° | 4.56
4: O1-C2-O3-H20 -180°; O1-C2-C4-O5 -176°; hydrogen bond O3-H···O5 1.99 Å | 7.07
5: O1-C2-O3-H20 -179°; O1-C2-C4-O5 -178°; hydrogen bond O3-H···O5 1.98 Å | 8.23